Enthalpies of homolysis, computed (isolated molecules, 298.15 K, ±0.4 kcal/mol)

NC(O)CO

| bond | radicals formed | enthalpy of homolysis (kcal/mol) |
| --- | --- | --- |
| C-C | N[CH]O + [CH2]O | 85.4 |
| C-N | [NH2] + O[CH]CO | 88.2 |
| C-H | NC(O)[CH]O + [H] | 93.5 |
| C-H | N[C](O)CO + [H] | 94.4 |
| C-O | N[CH]CO + [OH] | 95.0 |
| C-O | [CH2]C(N)O + [OH] | 96.5 |
| N-H | [NH]C(O)CO + [H] | 102.3 |
| O-H | NC(O)C[O] + [H] | 105.4 |
| O-H | NC([O])CO + [H] | 105.5 |

NC(O)C[SiH3]

| bond | radicals formed | enthalpy of homolysis (kcal/mol) |
| --- | --- | --- |
| C-C | N[CH]O + [CH2][SiH3] | 84.4 |
| C-Si | [CH2]C(N)O + [SiH3] | 87.1 |
| C-N | [NH2] + O[CH]C[SiH3] | 88.0 |
| Si-H | NC(O)C[SiH2] + [H] | 92.8 |
| C-H | N[C](O)C[SiH3] + [H] | 93.6 |
| C-O | N[CH]C[SiH3] + [OH] | 93.6 |
| C-H | NC(O)[CH][SiH3] + [H] | 98.4 |
| N-H | [NH]C(O)C[SiH3] + [H] | 101.7 |
| O-H | NC([O])C[SiH3] + [H] | 105.3 |

NC(O)Cc1cccs1

| bond | radicals formed | enthalpy of homolysis (kcal/mol) |
| --- | --- | --- |
| C-C | N[CH]O + [CH2]c1cccs1 | 73.7 |
| C-H | NC(O)[CH]c1cccs1 + [H] | 87.9 |
| C-N | [NH2] + O[CH]Cc1cccs1 | 89.3 |
| C-H | N[C](O)Cc1cccs1 + [H] | 93.9 |
| C-O | N[CH]Cc1cccs1 + [OH] | 94.7 |
| N-H | [NH]C(O)Cc1cccs1 + [H] | 102.1 |
| O-H | NC([O])Cc1cccs1 + [H] | 106.9 |
| C-C | [CH2]C(N)O + [c]1cccs1 | 110.3 |
| C-H | NC(O)Cc1c[c]cs1 + [H] | 115.4 |
| C-H | NC(O)Cc1[c]ccs1 + [H] | 115.6 |
| C-H | NC(O)Cc1cc[c]s1 + [H] | 117.8 |